## Reaction enthalpies from bond strengths (calculated, isolated molecules, 298.15 K, bond dissociation enthalpies in kJ/mol, machine-learned potential, ±3 kJ/mol)

Nc1cncc(-c2ccccc2)c1 + OO (hydrogen peroxide) -> Oc1ccccc1 (phenol) + Nc1cncc(O)c1
Broken: C-C in Nc1cncc(-c2ccccc2)c1 494, O-O in OO (hydrogen peroxide) 210
Formed: C-O in Oc1ccccc1 (phenol) 466, C-O in Nc1cncc(O)c1 465
ΔH = 704 - 931 = -227 kJ/mol